Enthalpies of isomers (calculated, isolated molecules, 298.15 K, ±0.8 kJ/mol)

C7H9NO

isomer	ΔH relative to the lowest isomer listed (kJ/mol)
C=C/N=C\C=C/C(C)=O	33.4
C=C/N=C\C=C\C(C)=O	19.4
C=C/N=C/C=C\C(C)=O	9.3
C=C/N=C/C=C/C(C)=O	0.0

C6H11NO2S

isomer	ΔH relative to the lowest isomer listed (kJ/mol)
CC(=O)N[C@@H]1C[C@H]1[S@@](C)=O	6.4
CC(=O)N[C@@H]1C[C@@H]1[S@](C)=O	2.8
CC(=O)N[C@@H]1C[C@H]1[S@](C)=O	1.2
CC(=O)N[C@@H]1C[C@@H]1[S@@](C)=O	0.0